**Binding of pairs of molecules, computed (isolated molecules, best geometry found, against the relaxed molecules far apart, ±0.1 kcal/mol)**

pair: energy gained on contact (kcal/mol)
CC=C=O with Nc1ccccc1: 5.1